## Calculated reaction enthalpies from bond strengths (gas phase, 298.15 K, bond dissociation enthalpies in kJ/mol, from a machine-learned potential, ±2 kJ/mol)

C#CCC(C)Cl + Br (hydrogen bromide) -> CC(Cl)CBr + C#C (acetylene); broken C-C in C#CCC(C)Cl 522, Br-H in Br (hydrogen bromide) 365; formed C-Br in CC(Cl)CBr 294, C-H in C#C (acetylene) 557; ΔH 887 - 851 = 36 kJ/mol

C#CCC(Cl)CC#CC + OO (hydrogen peroxide) -> CC#CCC(Cl)CO + C#CO (hydroxyacetylene); broken C-C in C#CCC(Cl)CC#CC 521, O-O in OO (hydrogen peroxide) 210; formed C-O in CC#CCC(Cl)CO 399, C-O in C#CO (hydroxyacetylene) 512; ΔH 731 - 911 = -180 kJ/mol